Calculated tautomers (gas phase, 298.15 K, machine-learned potential, ±2 kJ/mol)

| tautomer A | tautomer B | ΔH (A to B) (kJ/mol) | ΔG (A to B) (kJ/mol) |
| --- | --- | --- | --- |
| C=CN(C)CNC(C)=O | C=CN(C)CNC(=C)O | 106.0 | 112.0 |
| C=CN(C)CNC(C)=O | C=CN(C)CN=C(C)O | 55.9 | 60.9 |
| COc1ccc(CC(=O)Oc2ccccc2)cc1 | COc1ccc(C=C(O)Oc2ccccc2)cc1 | 85.9 | 85.1 |
| COC(=O)C1CCCCC1=O | COC(=O)C1CCCC=C1O | 36.8 | 39.2 |
| COC(=O)C1CCCCC1=O | COC(=O)C1=C(O)CCCC1 | -12.1 | -8.5 |
| COC(=O)C1CCCCC1=O | COC(O)=C1CCCC=C1O | 119.4 | 119.6 |
| CC(=O)Oc1c(O)cccc1N(C)C | CC(=O)OC1C(=O)C=CC=C1N(C)C | 61.8 | 61.9 |
| CC(=O)Oc1c(O)cccc1N(C)C | C=C(O)Oc1c(O)cccc1N(C)C | 85.8 | 92.2 |
| CC(=O)Oc1c(O)cccc1N(C)C | C=C(O)OC1C(=O)C=CC=C1N(C)C | 160.8 | 164.3 |